**Conformers of CC(=O)N[C@H]1[C@H]([N+](=O)[O-])[C@@H](/C=N\O)C[C@@H]1NC(=O)N[C@@H]1CCN1 (calculated, gas phase, atoms numbered as in the SMILES, hydrogens last, machine-learned potential, ±0.004 eV)**

conformer	shape	relative energy (eV)
1	C1-C2-N4-C5 -169°; C2-N4-C5-C6 160°; C5-C6-N7-O8 88°; C6-C10-C11-N12 -62°; C11-N12-O13-H32 -179°; hydrogen bond N16-H···O3 1.94 Å	0.000
2	C1-C2-N4-C5 -178°; C2-N4-C5-C6 -45°; C5-C6-N7-O8 -78°; C6-C10-C11-N12 -68°; C11-N12-O13-H32 179°	0.170
3	C1-C2-N4-C5 -179°; C2-N4-C5-C6 -60°; C5-C6-N7-O8 -64°; C6-C10-C11-N12 -168°; C11-N12-O13-H32 178°	0.181
4	C1-C2-N4-C5 -171°; C2-N4-C5-C6 163°; C5-C6-N7-O8 -94°; C6-C10-C11-N12 -7°; C11-N12-O13-H32 -176°; hydrogen bond N16-H···O3 1.94 Å	0.203
5	C1-C2-N4-C5 178°; C2-N4-C5-C6 -56°; C5-C6-N7-O8 -103°; C6-C10-C11-N12 -165°; C11-N12-O13-H32 177°; hydrogen bond N16-H···N23 2.03 Å	0.209